# Calculated conformers (gas phase, atoms numbered as in the SMILES, hydrogens last, from a machine-learned potential, ±0.4 kJ/mol)

## O[C@H]1N[C@@H]1O

conformer	shape	relative energy (kJ/mol)
1	H6-O1-C2-N3 88°; N3-C4-O5-H10 -4°	0.00
2	H6-O1-C2-N3 -158°; N3-C4-O5-H10 87°	9.28

## CS[C@H]1C(=O)OC[C@@H]1CO

conformer	shape	relative energy (kJ/mol)
1	C1-S2-C3-C4 63°; C7-C8-C9-O10 64°; C8-C9-O10-H20 -177°	0.00
2	C1-S2-C3-C4 64°; C7-C8-C9-O10 -176°; C8-C9-O10-H20 176°	1.44
3	C1-S2-C3-C4 64°; C7-C8-C9-O10 -172°; C8-C9-O10-H20 -67°	2.41
4	C1-S2-C3-C4 -49°; C7-C8-C9-O10 -58°; C8-C9-O10-H20 -170°	3.43
5	C1-S2-C3-C4 72°; C7-C8-C9-O10 60°; C8-C9-O10-H20 175°	4.84

## C=CN(CC(=O)O)C(=O)O

conformer	shape	relative energy (kJ/mol)
1	C1-C2-N3-C4 0°; C2-N3-C4-C5 -79°; N3-C4-C5-O6 -11°; C4-C5-O7-H16 178°; C2-N3-C8-O9 176°	0.00
2	C1-C2-N3-C4 -1°; C2-N3-C4-C5 71°; N3-C4-C5-O6 -150°; C4-C5-O7-H16 178°; C2-N3-C8-O9 -178°	1.30
3	C1-C2-N3-C4 0°; C2-N3-C4-C5 81°; N3-C4-C5-O6 14°; C4-C5-O7-H16 -178°; C2-N3-C8-O9 6°	2.28
4	C1-C2-N3-C4 12°; C2-N3-C4-C5 -90°; N3-C4-C5-O6 117°; C4-C5-O7-H16 -1°; C2-N3-C8-O9 168°; hydrogen bond O7-H···O9 1.86 Å	4.00
5	C1-C2-N3-C4 177°; C2-N3-C4-C5 -93°; N3-C4-C5-O6 3°; C4-C5-O7-H16 -180°; C2-N3-C8-O9 -6°	16.20

## C=CCCNC(=O)[C@H](N)P(C)C

conformer	shape	relative energy (kJ/mol)
1	C1-C2-C3-C4 -116°; C2-C3-C4-N5 -64°; C3-C4-N5-C6 -85°; C4-N5-C6-O7 1°; N5-C6-C8-N9 17°	0.00
2	C1-C2-C3-C4 -11°; C2-C3-C4-N5 -65°; C3-C4-N5-C6 -87°; C4-N5-C6-O7 -4°; N5-C6-C8-N9 16°	1.30
3	C1-C2-C3-C4 -111°; C2-C3-C4-N5 66°; C3-C4-N5-C6 88°; C4-N5-C6-O7 6°; N5-C6-C8-N9 180°; hydrogen bond N9-H···O7 2.09 Å	4.33
4	C1-C2-C3-C4 117°; C2-C3-C4-N5 60°; C3-C4-N5-C6 76°; C4-N5-C6-O7 8°; N5-C6-C8-N9 -175°; hydrogen bond N9-H···O7 2.14 Å	5.29
5	C1-C2-C3-C4 116°; C2-C3-C4-N5 177°; C3-C4-N5-C6 -81°; C4-N5-C6-O7 3°; N5-C6-C8-N9 -178°; hydrogen bond N9-H···O7 2.15 Å	8.82